# Calculated effects of one substituent (gas phase, 298.15 K, machine-learned potential, ±0.02 eV)

## Bond dissociation enthalpy

substituent: molecule; product; bond dissociation enthalpy (eV)
vinyl: C=CCS(=O)(=O)NC[N+](=O)[O-]; C=CCS(=O)(=O)[N]C[N+](=O)[O-] + [H]; 4.592
formyl: O=CCS(=O)(=O)NC[N+](=O)[O-]; O=CCS(=O)(=O)[N]C[N+](=O)[O-] + [H]; 4.733
methoxy: COCS(=O)(=O)NC[N+](=O)[O-]; COCS(=O)(=O)[N]C[N+](=O)[O-] + [H]; 4.854
bromo: O=[N+]([O-])CNS(=O)(=O)CBr; O=[N+]([O-])C[N]S(=O)(=O)CBr + [H]; 4.684
methyl: CCS(=O)(=O)NC[N+](=O)[O-]; CCS(=O)(=O)[N]C[N+](=O)[O-] + [H]; 4.590
chloro: O=[N+]([O-])CNS(=O)(=O)CCl; O=[N+]([O-])C[N]S(=O)(=O)CCl + [H]; 4.688
acetyl: CC(=O)CS(=O)(=O)NC[N+](=O)[O-]; CC(=O)CS(=O)(=O)[N]C[N+](=O)[O-] + [H]; 4.782
aminomethyl: NCCS(=O)(=O)NC[N+](=O)[O-]; NCCS(=O)(=O)[N]C[N+](=O)[O-] + [H]; 4.609

dimethylamino: CC(=O)NC(NC(=O)c1ccccc1)N(C)C; CC(=O)NC(NC(=O)c1cc[c]cc1)N(C)C + [H]; 4.888
methoxycarbonyl: COC(=O)C(NC(C)=O)NC(=O)c1ccccc1; COC(=O)C(NC(C)=O)NC(=O)c1cc[c]cc1 + [H]; 4.895
acetoxy: CC(=O)NC(NC(=O)c1ccccc1)OC(C)=O; CC(=O)NC(NC(=O)c1cc[c]cc1)OC(C)=O + [H]; 4.881
aminomethyl: CC(=O)NC(CN)NC(=O)c1ccccc1; CC(=O)NC(CN)NC(=O)c1cc[c]cc1 + [H]; 4.796
chloro: CC(=O)NC(Cl)NC(=O)c1ccccc1; CC(=O)NC(Cl)NC(=O)c1cc[c]cc1 + [H]; 4.895
carbamoyl: CC(=O)NC(NC(=O)c1ccccc1)C(N)=O; CC(=O)NC(NC(=O)c1cc[c]cc1)C(N)=O + [H]; 4.896
cyano: CC(=O)NC(C#N)NC(=O)c1ccccc1; CC(=O)NC(C#N)NC(=O)c1cc[c]cc1 + [H]; 4.899
ethynyl: C#CC(NC(C)=O)NC(=O)c1ccccc1; C#CC(NC(C)=O)NC(=O)c1cc[c]cc1 + [H]; 4.895

## Hydrogenation of the C=N bond with [H][H]

substituent: molecule; product; reaction enthalpy (eV)
H: COCC=N; COCCN; -1.045
isopropenyl: C=C(C)C(=N)COC; C=C(C)C(N)COC; -0.833
silyl: COCC(=N)[SiH3]; COCC(N)[SiH3]; -1.017
4-methoxyphenyl: COCC(=N)c1ccc(OC)cc1; COCC(N)c1ccc(OC)cc1; -0.878
methylthio: COCC(=N)SC; COCC(N)SC; -0.770
dimethylamino: COCC(=N)N(C)C; COCC(N)N(C)C; -0.587
acetoxy: COCC(=N)OC(C)=O; COCC(N)OC(C)=O; -1.057
dimethylphosphino: COCC(=N)P(C)C; COCC(N)P(C)C; -0.966